Bond strengths (computed, gas phase, 298.15 K, some bonds left out, ±0.02 eV):

**CCc1nc(C)c[nH]1**

bond	radicals formed	bond dissociation enthalpy (eV)
C-C	[CH3] (methyl radical) + [CH2]c1nc(C)c[nH]1	3.343
C-C	[CH2]C (ethyl radical) + Cc1c[nH][c]n1	4.693
C-C	CCc1n[c]c[nH]1 + [CH3] (methyl radical)	4.741
C-H	[CH2]Cc1nc(C)c[nH]1 + [H] (hydrogen atom)	4.388
C-H	C[CH]c1nc(C)c[nH]1 + [H] (hydrogen atom)	3.747
C-H	[CH2]c1c[nH]c(CC)n1 + [H] (hydrogen atom)	3.926
C-H	CCc1nc(C)[c][nH]1 + [H] (hydrogen atom)	5.207

**CC#C[SiH2]CCO**

bond	radicals formed	bond dissociation enthalpy (eV)
C-C	[CH3] (methyl radical) + [C]#C[SiH2]CCO	5.450
C-Si	[C]#CC + OCC[SiH2]	5.671
C-Si	CC#C[SiH2] + [CH2]CO	3.785
C-C	[CH2][SiH2]C#CC + [CH2]O	3.687
C-O	[CH2]C[SiH2]C#CC + [OH] (hydroxyl radical)	4.022
C-H	[CH2]C#C[SiH2]CCO + [H] (hydrogen atom)	3.944
Si-H	CC#C[SiH]CCO + [H] (hydrogen atom)	3.978
C-H	CC#C[SiH2][CH]CO + [H] (hydrogen atom)	4.297
C-H	CC#C[SiH2]C[CH]O + [H] (hydrogen atom)	4.048
O-H	CC#C[SiH2]CC[O] + [H] (hydrogen atom)	4.610

**NCCC(=O)OO[N+](=O)[O-]**

bond	radicals formed	bond dissociation enthalpy (eV)
C-N	[NH2] (amino radical) + [CH2]CC(=O)OO[N+](=O)[O-]	3.788
C-C	[CH2]N + [CH2]C(=O)OO[N+](=O)[O-]	3.501
O-O	NCCC([O])=O + [O][N+](=O)[O-]	1.346
N-H	[NH]CCC(=O)OO[N+](=O)[O-] + [H] (hydrogen atom)	4.380
C-H	N[CH]CC(=O)OO[N+](=O)[O-] + [H] (hydrogen atom)	3.996
C-H	NC[CH]C(=O)OO[N+](=O)[O-] + [H] (hydrogen atom)	4.142
N-O	NCCC(=O)O[O] + O=[N+][O-]	1.269

**CSc1cccc2ccc(C#N)cc12**

bond	radicals formed	bond dissociation enthalpy (eV)
C-S	[CH3] (methyl radical) + N#Cc1ccc2cccc([S])c2c1	2.859
C-S	C[S] + N#Cc1ccc2ccc[c]c2c1	3.747
C-C	CSc1cccc2cc[c]cc12 + [C]#N	5.798
C-H	[CH2]Sc1cccc2ccc(C#N)cc12 + [H] (hydrogen atom)	4.104
C-H	CSc1[c]ccc2ccc(C#N)cc12 + [H] (hydrogen atom)	4.835
C-H	CSc1c[c]cc2ccc(C#N)cc12 + [H] (hydrogen atom)	4.896
C-H	CSc1cc[c]c2ccc(C#N)cc12 + [H] (hydrogen atom)	4.924
C-H	CSc1cccc2[c]cc(C#N)cc12 + [H] (hydrogen atom)	4.926
C-H	CSc1cccc2c[c]c(C#N)cc12 + [H] (hydrogen atom)	4.976
C-H	CSc1cccc2ccc(C#N)[c]c12 + [H] (hydrogen atom)	4.971